Calculated tautomers (gas phase, 298.15 K, from a machine-learned potential, ±2 kJ/mol):

tautomer A: tautomer B; ΔH (A to B) (kJ/mol); ΔG (A to B) (kJ/mol)
CC(=O)c1cnccc1C(=O)O: C=C(O)c1cnccc1C(=O)O; 40.7; 44.7
CC(=O)c1cnccc1C(C)C: C=C(O)c1cnccc1C(C)C; 45.9; 45.8
CC(=O)c1cnccc1C=O: C=C(O)c1cnccc1C=O; 44.7; 45.9
CC(=O)c1cnccc1CN: C=C(O)c1cnccc1CN; 33.9; 37.5